# Electron affinities of radicals, calculated (gas phase, 298.15 K, ±3 kJ/mol)

| radical | anion | electron affinity (kJ/mol) |
| --- | --- | --- |
| CC(c1ccncc1)C12CCCCC1[N]CCNC2 | CC(c1ccncc1)C12CCCCC1[N-]CCNC2 | 106.6 |
| CC(c1ccncc1)C12CCCCC1NCC[N]C2 | CC(c1ccncc1)C12CCCCC1NCC[N-]C2 | 115.4 |
| COC(=O)[C]1CCC(=O)C(S(C)(=O)=O)C1 | COC(=O)[C-]1CCC(=O)C(S(C)(=O)=O)C1 | 200.7 |
| C#Cc1cc(-c2ccccc2)nc(NC([CH2])=O)n1 | C#Cc1cc(-c2ccccc2)nc(NC([CH2-])=O)n1 | 203.0 |
| COC(=O)C1C[CH]C(=O)C(S(C)(=O)=O)C1 | COC(=O)C1C[CH-]C(=O)C(S(C)(=O)=O)C1 | 230.5 |
| CC(=O)[CH]NS(=O)(=O)CC(N)=O | CC(=O)[CH-]NS(=O)(=O)CC(N)=O | 241.2 |
| CN(COc1cccc([Si](C)(C)C)c1)C1CCNC(OCC[O])S1 | CN(COc1cccc([Si](C)(C)C)c1)C1CCNC(OCC[O-])S1 | 244.3 |
| [CH2]S(=O)(=O)c1ccc(C(N)=O)[nH]1 | [CH2-]S(=O)(=O)c1ccc(C(N)=O)[nH]1 | 248.1 |
| [CH2]S(=O)(=O)C1CC(C(=O)OC)CCC1=O | [CH2-]S(=O)(=O)C1CC(C(=O)OC)CCC1=O | 257.5 |
| CC(C)(C)c1cc(C([NH])=O)n[nH]1 | CC(C)(C)c1cc(C([NH-])=O)n[nH]1 | 266.7 |
| N#Cc1ccc(C=C[O])cc1 | N#Cc1ccc(C=C[O-])cc1 | 266.8 |
| COC(=O)[C](C#N)Cc1ccc(F)cc1 | COC(=O)[C-](C#N)Cc1ccc(F)cc1 | 273.3 |
| [CH2]C(=O)CNS(=O)(=O)CC(N)=O | [CH2-]C(=O)CNS(=O)(=O)CC(N)=O | 279.0 |
| COC(=O)C1CCC(=O)[C](S(C)(=O)=O)C1 | COC(=O)C1CCC(=O)[C-](S(C)(=O)=O)C1 | 288.9 |
| CC(=O)CNS(=O)(=O)[CH]C(N)=O | CC(=O)CNS(=O)(=O)[CH-]C(N)=O | 301.1 |
| C#Cc1cc(-c2ccccc2)nc([N]C(C)=O)n1 | C#Cc1cc(-c2ccccc2)nc([N-]C(C)=O)n1 | 310.6 |
| O=C([N]CCc1ccccc1)c1cccc(Cl)c1 | O=C([N-]CCc1ccccc1)c1cccc(Cl)c1 | 311.9 |
| CC(C)(C)C1=CC(C(N)=O)=N[N]1 | CC(C)(C)c1cc(C(N)=O)n[n-]1 | 326.5 |
| CS(=O)(=O)c1ccc(C([NH])=O)[nH]1 | CS(=O)(=O)c1ccc(C([NH-])=O)[nH]1 | 342.8 |
| CC(=O)C[N]S(=O)(=O)CC(N)=O | CC(=O)C[N-]S(=O)(=O)CC(N)=O | 352.8 |
| CC(=O)CNS(=O)(=O)CC([NH])=O | CC(=O)CNS(=O)(=O)CC([NH-])=O | 355.1 |
| CS(=O)(=O)C1=CC=C(C(N)=O)[N]1 | CS(=O)(=O)c1ccc(C(N)=O)[n-]1 | 355.3 |
| [C]#Cc1cc(-c2ccccc2)nc(NC(C)=O)n1 | [C-]#Cc1cc(-c2ccccc2)nc(NC(C)=O)n1 | 385.8 |